Molecules in contact, calculated (isolated molecules, best geometry found, against the relaxed molecules far apart, from a machine-learned potential, ±0.1 kcal/mol)

{"pair": "C=C(C)CCl with acetylene, C#C", "binding_energy_kcal_per_mol": 2.9, "closest_contact": "H···H 2.64 Å"}
{"pair": "C#CCC=O with bromomethane, CBr", "binding_energy_kcal_per_mol": 4.1, "closest_contact": "O···H 2.37 Å"}
{"pair": "C=CCCS with acetonitrile, CC#N", "binding_energy_kcal_per_mol": 4.4, "closest_contact": "H···N 2.62 Å"}
{"pair": "CC[C@@H]([SiH3])C#N with benzene, c1ccccc1", "binding_energy_kcal_per_mol": 4.8, "closest_contact": "H···C 2.72 Å"}
{"pair": "C=C=C[N+](=O)[O-] with ethylene oxide, C1CO1", "binding_energy_kcal_per_mol": 5.1, "closest_contact": "H···O 2.35 Å"}
{"pair": "N#CC#CCF with acetaldehyde, CC=O", "binding_energy_kcal_per_mol": 5.4, "closest_contact": "H···O 2.62 Å"}
{"pair": "C[S@@](=O)/C=N/N with chloroform, ClC(Cl)Cl", "binding_energy_kcal_per_mol": 7.7, "closest_contact": "O···H 2.06 Å"}
{"pair": "acetone, CC(C)=O with phenol, Oc1ccccc1", "binding_energy_kcal_per_mol": 9.0, "closest_contact": "O···H 1.85 Å"}